Computed reaction enthalpies from bond strengths (isolated molecules, 298.15 K, bond dissociation enthalpies in kJ/mol, from a machine-learned potential, ±1.8 kJ/mol)

BCCC(C)=O + O → BCCO + CC=O; broken C-C in BCCC(C)=O 346.5, O-H in O 496.4; formed C-O in BCCO 391.1, C-H in CC=O 372.9; ΔH 842.9 - 764.0 = 78.9 kJ/mol